Bond strengths, computed (gas phase, 298.15 K, some bonds left out, machine-learned potential, ±2 kJ/mol):

C#CC1OCCS1

bond	radicals formed	bond dissociation enthalpy (kJ/mol)
C-C	[C]#C + [CH]1OCCS1	475.8
C-H	[C]#CC1OCCS1 + [H] (hydrogen atom)	551.3
C-H	C#C[C]1OCCS1 + [H] (hydrogen atom)	338.5
C-H	C#CC1O[CH]CS1 + [H] (hydrogen atom)	400.5
C-H	C#CC1OC[CH]S1 + [H] (hydrogen atom)	388.4

C#CC1SCCC(C)S1

bond	radicals formed	bond dissociation enthalpy (kJ/mol)
C-C	[C]#C + CC1CCS[CH]S1	460.1
C-C	C#CC1S[CH]CCS1 + [CH3] (methyl radical)	351.5
C-H	[C]#CC1SCCC(C)S1 + [H] (hydrogen atom)	549.0
C-H	C#C[C]1SCCC(C)S1 + [H] (hydrogen atom)	331.9
C-H	C#CC1SC[CH]C(C)S1 + [H] (hydrogen atom)	400.0
C-H	C#CC1SCC[C](C)S1 + [H] (hydrogen atom)	387.9
C-H	C#CC1SCCC([CH2])S1 + [H] (hydrogen atom)	420.3

C#CC1SCCCC1N

bond	radicals formed	bond dissociation enthalpy (kJ/mol)
C-C	[C]#C + NC1[CH]SCCC1	495.4
C-N	C#CC1[CH]CCCS1 + [NH2] (amino radical)	365.9
C-H	[C]#CC1SCCCC1N + [H] (hydrogen atom)	551.7
C-H	C#C[C]1SCCCC1N + [H] (hydrogen atom)	355.1
C-H	C#CC1S[CH]CCC1N + [H] (hydrogen atom)	394.7
C-H	C#CC1SC[CH]CC1N + [H] (hydrogen atom)	410.2
C-H	C#CC1SCC[CH]C1N + [H] (hydrogen atom)	420.2
C-H	C#CC1SCCC[C]1N + [H] (hydrogen atom)	384.1
N-H	C#CC1SCCCC1[NH] + [H] (hydrogen atom)	424.5

C#CC=CC1CCCC1

bond	radicals formed	bond dissociation enthalpy (kJ/mol)
C-C	[C]#C + [CH]=CC1CCCC1	581.8
C-C	[CH]=CC#C + [CH]1CCCC1	421.8
C-H	[C]#CC=CC1CCCC1 + [H] (hydrogen atom)	541.5
C-H	C#C[C]=CC1CCCC1 + [H] (hydrogen atom)	426.2
C-H	C#CC=[C]C1CCCC1 + [H] (hydrogen atom)	460.3
C-H	C#CC=C[C]1CCCC1 + [H] (hydrogen atom)	324.8
C-H	C#CC=CC1[CH]CCC1 + [H] (hydrogen atom)	404.4
C-H	C#CC=CC1C[CH]CC1 + [H] (hydrogen atom)	404.0

C#CCC(=O)C1([N+](=O)[O-])OCC(Cl)c2nc(C(C)=O)ccc21

bond	radicals formed	bond dissociation enthalpy (kJ/mol)
C-C	[C]#C + [CH2]C(=O)C1([N+](=O)[O-])OCC(Cl)c2nc(C(C)=O)ccc21	488.1
C-C	C#C[CH2] + CC(=O)c1ccc2c(n1)C(Cl)COC2([C]=O)[N+](=O)[O-]	310.4
C-C	C#CC[C]=O + CC(=O)c1ccc2c(n1)C(Cl)CO[C]2[N+](=O)[O-]	277.6
C-Cl	C#CCC(=O)C1([N+](=O)[O-])OC[CH]c2nc(C(C)=O)ccc21 + [Cl] (chlorine atom)	299.5
C-C	C#CCC(=O)C1([N+](=O)[O-])OCC(Cl)c2n[c]ccc21 + C[C]=O (acetyl radical)	393.6
C-C	C#CCC(=O)C1([N+](=O)[O-])OCC(Cl)c2nc([C]=O)ccc21 + [CH3] (methyl radical)	372.2
C-H	[C]#CCC(=O)C1([N+](=O)[O-])OCC(Cl)c2nc(C(C)=O)ccc21 + [H] (hydrogen atom)	560.0
C-H	C#C[CH]C(=O)C1([N+](=O)[O-])OCC(Cl)c2nc(C(C)=O)ccc21 + [H] (hydrogen atom)	352.4
C-H	C#CCC(=O)C1([N+](=O)[O-])O[CH]C(Cl)c2nc(C(C)=O)ccc21 + [H] (hydrogen atom)	409.1
C-H	C#CCC(=O)C1([N+](=O)[O-])OC[C](Cl)c2nc(C(C)=O)ccc21 + [H] (hydrogen atom)	365.5
C-H	C#CCC(=O)C1([N+](=O)[O-])OCC(Cl)c2nc(C([CH2])=O)ccc21 + [H] (hydrogen atom)	401.2
C-H	C#CCC(=O)C1([N+](=O)[O-])OCC(Cl)c2nc(C(C)=O)[c]cc21 + [H] (hydrogen atom)	485.0
C-H	C#CCC(=O)C1([N+](=O)[O-])OCC(Cl)c2nc(C(C)=O)c[c]c21 + [H] (hydrogen atom)	476.2